## Reaction energies, computed (isolated molecules, 298.15 K, ±0.8 kcal/mol)

reaction: type; heat of reaction (kcal/mol)
- CC(=O)Nc1oc(Cc2ccccc2)cc1Cl + ClCl ⇌ CC(=O)Nc1oc(Cc2cccc(Cl)c2)cc1Cl + Cl: chlorination of the aromatic ring; -29.0
- CC(=O)Nc1oc(Cc2ccccc2)cc1Cl + C ⇌ CC(=O)Nc1oc(C)cc1Cl + Cc1ccccc1: exchange of groups with methane; 5.1
- CC(=O)Nc1oc(O)cc1N(C)C + ClCl ⇌ CC(=O)Nc1oc(O)cc1N(C)CCl + Cl: chlorination of a saturated carbon; -33.5
- CC(=O)Nc1oc(O)cc1N(C)C + ClCl ⇌ CN(C)c1cc(O)oc1NC(=O)CCl + Cl: chlorination of a saturated carbon; -23.8
- CC(=O)Nc1oc(S(C)(=O)=O)cc1F + C ⇌ CC + CS(=O)(=O)c1cc(F)c(NC=O)o1: exchange of groups with methane; 9.9
- CC(=O)Nc1oc(S(C)(=O)=O)cc1F + O ⇌ CC(=O)O + CS(=O)(=O)c1cc(F)c(N)o1: hydrolysis of the C(=O)-N bond; -0.5
- CC(=O)Nc1occc1-c1ccccc1 + ClCl ⇌ O=C(CCl)Nc1occc1-c1ccccc1 + Cl: chlorination of a saturated carbon; -24.9
- CC(=O)Nc1occc1-c1ccccc1 + C ⇌ CC + O=CNc1occc1-c1ccccc1: exchange of groups with methane; 10.2
- CC(=O)Oc1cc(C(=O)O)oc1C=O + C ⇌ CC + O=COc1cc(C(=O)O)oc1C=O: exchange of groups with methane; 11.4
- CC(=O)Oc1cc(C(=O)O)oc1C=O + CO ⇌ COC(=O)c1cc(OC(C)=O)c(C=O)o1 + O: esterification with methanol; -5.4
- CC(=O)Oc1cc(C(F)(F)F)oc1C(C)=O + ClCl ⇌ CC(=O)Oc1cc(C(F)(F)F)oc1C(=O)CCl + Cl: chlorination of a saturated carbon; -22.8
- CC(=O)Oc1cc(C(F)(F)F)oc1C(C)=O + O ⇌ CC(=O)O + CC(=O)c1oc(C(F)(F)F)cc1O: hydrolysis of the C(=O)-O bond; -8.4